Calculated conformers (gas phase, atoms numbered as in the SMILES, hydrogens last, ±0.004 eV)

Cc1ccc(/C=C/C(=O)CCC#N)cc1:

conformer: shape | energy above the lowest (eV)
1: C4-C5-C6-C7 -2°; C6-C7-C8-O9 179°; C7-C8-C10-C11 180°; C8-C10-C11-C12 -180° | 0.000
2: C4-C5-C6-C7 -177°; C6-C7-C8-O9 1°; C7-C8-C10-C11 -180°; C8-C10-C11-C12 180° | 0.007
3: C4-C5-C6-C7 178°; C6-C7-C8-O9 1°; C7-C8-C10-C11 169°; C8-C10-C11-C12 -72° | 0.049
4: C4-C5-C6-C7 -3°; C6-C7-C8-O9 0°; C7-C8-C10-C11 171°; C8-C10-C11-C12 -73° | 0.050

Cc1ccc(/C=C\C(=O)CCC#N)cc1:

1: C4-C5-C6-C7 35°; C6-C7-C8-O9 -135°; C7-C8-C10-C11 -167°; C8-C10-C11-C12 71° | 0.000
2: C4-C5-C6-C7 -141°; C6-C7-C8-O9 -132°; C7-C8-C10-C11 -157°; C8-C10-C11-C12 -177° | 0.037
3: C4-C5-C6-C7 91°; C6-C7-C8-O9 180°; C7-C8-C10-C11 -179°; C8-C10-C11-C12 180° | 0.071
4: C4-C5-C6-C7 135°; C6-C7-C8-O9 153°; C7-C8-C10-C11 -136°; C8-C10-C11-C12 68° | 0.094